**Enthalpies of isomers, computed (isolated molecules, 298.15 K, ±0.2 kcal/mol)**

C3H6BrFO2

isomer,ΔH relative to the lowest isomer listed (kcal/mol)
O[C@H](F)[C@H](O)CBr,0.0
OC(O)(CF)CBr,1.5
O[C@H](Br)[C@H](O)CF,6.5
CO[C@](O)(Br)CF,11.4
FCOCOCBr,19.2

C7H11NO

isomer,ΔH relative to the lowest isomer listed (kcal/mol)
CC(C)[C@H]1O[C@@H]1CC#N,0.0
CC(C)[C@H]1O[C@H]1CC#N,1.0

C7H15NO

isomer,ΔH relative to the lowest isomer listed (kcal/mol)
CCCO/C=C/N(C)C,0.0
CCCO/C=C\N(C)C,0.9

C7H9NO

isomer,ΔH relative to the lowest isomer listed (kcal/mol)
C/N=C(\C)c1ccco1,0.0
C/N=C(/C)c1ccco1,0.6

C8H10BrClF3NO2

isomer,ΔH relative to the lowest isomer listed (kcal/mol)
CO[C@]1(Cl)NC[C@H](Br)[C@H]1C(=O)CC(F)(F)F,0.0
CO[C@]1(Cl)NC[C@@H](Br)[C@@H]1C(=O)CC(F)(F)F,0.5
CO[C@]1(Cl)NC[C@H](Br)[C@@H]1C(=O)CC(F)(F)F,2.3
CO[C@]1(Cl)NC[C@@H](Br)[C@H]1C(=O)CC(F)(F)F,2.7

C8H9BrO

isomer,ΔH relative to the lowest isomer listed (kcal/mol)
C=C/C=C(/C(=O)Br)C1CC1,0.0
C=C/C=C(\C(=O)Br)C1CC1,1.5

C15H25NS

isomer,ΔH relative to the lowest isomer listed (kcal/mol)
CC(C)[C@H]1CCSC[C@@H]1C#C[C@@H]1CCCNC1,0.0
CC(C)[C@H]1CCSC[C@H]1C#C[C@H]1CCCNC1,0.4
CC(C)[C@H]1CCSC[C@H]1C#C[C@@H]1CCCNC1,1.2

C13H25Br

isomer,ΔH relative to the lowest isomer listed (kcal/mol)
CC(C)[C@H]1CCCC[C@H]([C@@H](C)Br)CC1,0.0
CC(C)[C@H]1CCCC[C@H]([C@H](C)Br)CC1,0.2
CC(C)[C@H]1CCCC[C@@H]([C@H](C)Br)CC1,1.2
CC(C)[C@H]1CCCC[C@@H]([C@@H](C)Br)CC1,1.4